**Tautomers, computed (isolated molecules, 298.15 K, from a machine-learned potential, ±0.6 kcal/mol)**

tautomer A               tautomer B               ΔH (A to B) (kcal/mol)  ΔG (A to B) (kcal/mol)  B at equilibrium (%)
COC(=O)COc1cccc(C=O)c1   COC(O)=COc1cccc(C=O)c1   26.0                    25.5                    <1
C=CC(OCC=CS)c1ccc(N)cc1  C=CC(OCCC=S)c1ccc(N)cc1  0.9                     0.3                     37